# Isomers (computed, isolated molecules, 298.15 K)

## C10H12O3 (±0.01 eV)

| isomer | enthalpy above the lowest of these (eV) |
| --- | --- |
| C=CO[C@H](C#CC)/C=C/C(=O)OC | 0.000 |
| C=CO[C@H](C#CC)/C=C\C(=O)OC | 0.031 |

## C21H19NO (±0.04 eV)

| isomer | enthalpy above the lowest of these (eV) |
| --- | --- |
| Cc1cccc([C@H](Cc2ccccc2)C(=O)c2ccccc2)n1 | 0.000 |
| C=Cc1cccc2nc([C@H](CC)C(=O)c3ccccc3)ccc12 | 0.388 |

## C11H11NO3 (±0.011 eV)

| isomer | enthalpy above the lowest of these (eV) |
| --- | --- |
| CC(=O)/C=N/C(=O)COc1ccccc1 | 0.000 |
| CC(=O)/C=N\C(=O)COc1ccccc1 | 0.152 |

## C14H11N3O (±0.03 eV)

| isomer | enthalpy above the lowest of these (eV) |
| --- | --- |
| O=C(Nc1ccc2nc[nH]c2c1)c1ccccc1 | 0.000 |
| O=C(Nc1cccc2ccccc12)n1cccn1 | 0.434 |
| Oc1nccn1/C=N/c1ccc2ccccc2c1 | 0.861 |
| O[C@H](c1ccccc1)c1cnc2nccnc2c1 | 1.174 |
| O[C@H](c1ccc2ccccc2c1)c1cnncn1 | 1.866 |
| O[C@H](c1ccnnc1)c1cccc2ncccc12 | 1.992 |
| c1cnnc(OCc2ccc3cccnc3c2)c1 | 2.003 |
| NC#Cc1cccc(NC(=O)c2ccncc2)c1 | 2.280 |

## C9H17F2NOS (±0.01 eV)

| isomer | enthalpy above the lowest of these (eV) |
| --- | --- |
| CO[C@H]1CC[C@@H](SC)[C@@H]1C(F)(F)CN | 0.000 |
| CO[C@H]1CC[C@H](SC)[C@H]1C(F)(F)CN | 0.164 |
| CO[C@H]1CC[C@H](SC)[C@@H]1C(F)(F)CN | 0.181 |
| CO[C@H]1CC[C@@H](SC)[C@H]1C(F)(F)CN | 0.306 |

## C9H15NOSi (±0.01 eV)

| isomer | enthalpy above the lowest of these (eV) |
| --- | --- |
| C[Si](C)(C)C/N=C/c1ccco1 | 0.000 |
| C[Si](C)(C)C/N=C\c1ccco1 | 0.122 |